**Isomers (computed, gas phase, 298.15 K, ±1.3 kJ/mol)**

C3H10O3Si

{"isomer": "COCO[SiH2]CO", "delta_h_relative_to_the_lowest_isomer_listed_kj_per_mol": 0.0}
{"isomer": "OC[C@@H](O)[C@@H](O)[SiH3]", "delta_h_relative_to_the_lowest_isomer_listed_kj_per_mol": 82.1}

C10H8F3NO2S

{"isomer": "O=C(Cc1ccc(C(F)(F)F)cc1)O/N=C\\S", "delta_h_relative_to_the_lowest_isomer_listed_kj_per_mol": 0.0}
{"isomer": "O=C(Cc1ccc(C(F)(F)F)cc1)O/N=C/S", "delta_h_relative_to_the_lowest_isomer_listed_kj_per_mol": 10.9}

C14H21N5O3S

{"isomer": "CS[C@@](O)(C#N)C[C@@H]1C[C@H](N)C[C@@H](OC(=O)c2nn[nH]c2C)C1", "delta_h_relative_to_the_lowest_isomer_listed_kj_per_mol": 0.0}
{"isomer": "CS[C@@](O)(C#N)C[C@H]1C[C@@H](N)C[C@@H](OC(=O)c2nn[nH]c2C)C1", "delta_h_relative_to_the_lowest_isomer_listed_kj_per_mol": 9.9}
{"isomer": "CS[C@@](O)(C#N)C[C@@H]1C[C@@H](N)C[C@H](OC(=O)c2nn[nH]c2C)C1", "delta_h_relative_to_the_lowest_isomer_listed_kj_per_mol": 12.6}
{"isomer": "CS[C@@](O)(C#N)C[C@@H]1C[C@@H](N)C[C@@H](OC(=O)c2nn[nH]c2C)C1", "delta_h_relative_to_the_lowest_isomer_listed_kj_per_mol": 14.9}

C11H12O3

{"isomer": "COc1ccc([C@@H]2C[C@H]2C(=O)O)cc1", "delta_h_relative_to_the_lowest_isomer_listed_kj_per_mol": 0.0}
{"isomer": "COc1ccc([C@@H]2C[C@@H]2C(=O)O)cc1", "delta_h_relative_to_the_lowest_isomer_listed_kj_per_mol": 7.4}